**Bonds broken and formed, calculated (isolated molecules, 298.15 K, bond dissociation enthalpies in kcal/mol, from a machine-learned potential, ±0.5 kcal/mol)**

CC(C)(C)C1NC1CN + hydrogen bromide (Br) → bromomethane (CBr) + CC(C)C1NC1CN; broken C-C in CC(C)(C)C1NC1CN 86.4, Br-H in hydrogen bromide (Br) 87.2; formed C-Br in bromomethane (CBr) 70.2, C-H in CC(C)C1NC1CN 96.3; ΔH 173.6 - 166.5 = 7.1 kcal/mol

c1cc2cnnnc2o1 + hydrogen chloride (Cl) → Clc1nnnc2occc12 + hydrogen ([H][H]); broken C-H in c1cc2cnnnc2o1 107.7, Cl-H in hydrogen chloride (Cl) 103.0; formed C-Cl in Clc1nnnc2occc12 91.9, H-H in hydrogen ([H][H]) 104.1; ΔH 210.7 - 196.0 = 14.7 kcal/mol

C#CCOC(=O)NCC#N + bromine (BrBr) → N#CCNC(=O)OCBr + bromoacetylene (C#CBr); broken C-C in C#CCOC(=O)NCC#N 121.3, Br-Br in bromine (BrBr) 46.0; formed C-Br in N#CCNC(=O)OCBr 68.4, C-Br in bromoacetylene (C#CBr) 95.3; ΔH 167.3 - 163.7 = 3.6 kcal/mol

O=C(O)c1cc[nH]c(=O)c1 + hydrogen peroxide (OO) → O=C(O)O + O=c1cc(O)cc[nH]1; broken C-C in O=C(O)c1cc[nH]c(=O)c1 103.3, O-O in hydrogen peroxide (OO) 50.1; formed C-O in O=C(O)O 111.2, C-O in O=c1cc(O)cc[nH]1 112.8; ΔH 153.4 - 224.0 = -70.6 kcal/mol

CC(=O)CC(=O)OCC(C)C + chloromethane (CCl) → CCOC(=O)CC(C)=O + CC(C)Cl; broken C-C in CC(=O)CC(=O)OCC(C)C 88.9, C-Cl in chloromethane (CCl) 83.6; formed C-C in CCOC(=O)CC(C)=O 90.8, C-Cl in CC(C)Cl 85.3; ΔH 172.5 - 176.1 = -3.6 kcal/mol